**Vibrations (calculated, isolated molecules, harmonic)**

COC(=O)[C@@H]1O[C@@H]1c1ccncc1, C9H9NO3

Vibrational wavenumbers, cm⁻¹: 32, 42, 92, 126, 155, 162, 206, 235, 333, 366, 386, 404, 440, 557, 603, 674, 686, 752, 767, 804, 842, 890, 903, 931, 964, 983, 1006, 1008, 1030, 1087, 1092, 1106, 1138, 1186, 1217, 1218, 1241, 1248, 1257, 1292, 1359, 1406, 1440, 1467, 1487, 1497, 1508, 1534, 1611, 1651, 1816, 3069, 3132, 3152, 3160, 3172, 3180, 3186, 3190, 3230
Zero-point energy: 447 kJ/mol
Entropy at 298.15 K (vibrations below 60 cm^-1 counted as 60): 445.0 J/(mol K)
Rotational constants (GHz): 1.317, 0.561, 0.496

CCO[C@@H]1C[C@@H]2CCO[C@@H]2N(C(F)F)C1, C10H17F2NO2

Vibrational wavenumbers, cm⁻¹: 40, 46, 56, 64, 79, 101, 180, 188, 216, 249, 263, 275, 293, 357, 403, 465, 473, 511, 547, 575, 623, 699, 757, 794, 822, 839, 864, 872, 915, 924, 934, 946, 966, 1008, 1017, 1046, 1066, 1102, 1105, 1119, 1124, 1141, 1160, 1165, 1181, 1190, 1231, 1244, 1273, 1278, 1294, 1308, 1312, 1334, 1351, 1362, 1376, 1382, 1390, 1392, 1396, 1410, 1419, 1425, 1443, 1451, 1484, 1492, 1500, 1505, 1509, 1534, 1536, 2980, 2986, 2993, 3015, 3021, 3035, 3049, 3055, 3058, 3080, 3084, 3106, 3128, 3130, 3136, 3148, 3173
Zero-point energy: 721 kJ/mol
Entropy at 298.15 K (vibrations below 60 cm^-1 counted as 60): 507.4 J/(mol K)
Rotational constants (GHz): 0.788, 0.470, 0.381

CC(C)C[C@@](N)(C#N)C1CCC1, C10H18N2

Vibrational wavenumbers, cm⁻¹: 58, 81, 99, 106, 144, 168, 196, 214, 236, 255, 278, 314, 328, 330, 393, 418, 452, 469, 569, 623, 658, 715, 792, 810, 845, 896, 903, 926, 932, 946, 967, 973, 980, 1004, 1042, 1061, 1093, 1119, 1145, 1174, 1204, 1208, 1219, 1259, 1260, 1268, 1276, 1288, 1303, 1327, 1336, 1374, 1382, 1402, 1409, 1429, 1482, 1483, 1491, 1495, 1502, 1512, 1517, 1521, 1658, 2268, 3011, 3027, 3034, 3046, 3048, 3063, 3068, 3072, 3075, 3099, 3105, 3113, 3120, 3126, 3137, 3140, 3491, 3577
Zero-point energy: 705 kJ/mol
Entropy at 298.15 K (vibrations below 60 cm^-1 counted as 60): 473.1 J/(mol K)
Rotational constants (GHz): 1.222, 0.674, 0.618

C=C[C@@H](OC(=O)COc1ccccc1)C(C)=O, C13H14O4

Vibrational wavenumbers, cm⁻¹: 23, 28, 45, 58, 78, 96, 105, 127, 142, 177, 225, 244, 286, 294, 338, 356, 380, 420, 433, 516, 537, 560, 571, 604, 609, 630, 657, 702, 735, 765, 801, 834, 862, 903, 919, 957, 971, 978, 983, 996, 1016, 1020, 1032, 1042, 1049, 1089, 1108, 1120, 1170, 1186, 1201, 1203, 1257, 1279, 1300, 1314, 1326, 1348, 1362, 1371, 1390, 1395, 1463, 1475, 1477, 1485, 1493, 1535, 1640, 1651, 1694, 1784, 1797, 3044, 3049, 3079, 3118, 3124, 3148, 3168, 3176, 3184, 3192, 3204, 3211, 3220, 3244
Zero-point energy: 647 kJ/mol
Entropy at 298.15 K (vibrations below 60 cm^-1 counted as 60): 547.4 J/(mol K)
Rotational constants (GHz): 0.741, 0.303, 0.281

NS(=O)(=O)c1ncnc2c1[C@@H](Cc1cc[nH]n1)NCC2, C11H14N6O2S

Vibrational wavenumbers, cm⁻¹: 36, 39, 61, 66, 74, 133, 148, 154, 178, 218, 249, 286, 298, 318, 329, 355, 385, 428, 447, 465, 483, 499, 508, 521, 573, 589, 599, 633, 642, 662, 692, 709, 776, 787, 809, 833, 850, 863, 887, 895, 912, 940, 948, 971, 978, 997, 1015, 1043, 1069, 1104, 1106, 1117, 1142, 1160, 1192, 1197, 1205, 1228, 1248, 1253, 1261, 1282, 1297, 1329, 1349, 1369, 1375, 1377, 1397, 1408, 1416, 1466, 1469, 1488, 1494, 1503, 1508, 1558, 1570, 1578, 1594, 1604, 3034, 3040, 3067, 3075, 3093, 3102, 3148, 3194, 3262, 3278, 3481, 3524, 3634, 3688
Zero-point energy: 704 kJ/mol
Entropy at 298.15 K (vibrations below 60 cm^-1 counted as 60): 549.9 J/(mol K)
Rotational constants (GHz): 0.445, 0.304, 0.265

C=C[C@@H]1N[C@@]2(O)C[C@@H](NC(=O)CNN)[C@@]23[C@@H]1[C@@H](C)[C@H]3Cl, C13H21ClN4O2

Vibrational wavenumbers, cm⁻¹: 23, 37, 46, 52, 79, 106, 122, 140, 160, 166, 173, 193, 234, 236, 257, 269, 282, 290, 298, 355, 380, 385, 402, 413, 428, 452, 488, 494, 539, 547, 566, 599, 621, 653, 678, 716, 737, 746, 767, 799, 836, 855, 882, 905, 926, 942, 956, 959, 961, 992, 1006, 1008, 1015, 1028, 1058, 1071, 1092, 1100, 1104, 1135, 1159, 1167, 1175, 1187, 1204, 1209, 1232, 1242, 1246, 1266, 1282, 1291, 1295, 1298, 1313, 1318, 1321, 1327, 1353, 1374, 1377, 1379, 1386, 1398, 1421, 1434, 1452, 1455, 1473, 1497, 1507, 1524, 1548, 1660, 1694, 1732, 2908, 3044, 3051, 3060, 3065, 3069, 3097, 3105, 3127, 3143, 3144, 3148, 3153, 3156, 3244, 3462, 3475, 3525, 3588, 3635, 3784
Zero-point energy: 909 kJ/mol
Entropy at 298.15 K (vibrations below 60 cm^-1 counted as 60): 605.0 J/(mol K)
Rotational constants (GHz): 0.474, 0.205, 0.188